Conformers (calculated, gas phase, atoms numbered as in the SMILES, hydrogens last, ±0.4 kJ/mol):

**C#CC/C(=N/C)OC**

conformer: shape | relative energy (kJ/mol)
1: C2-C3-C4-N5 -112°; C3-C4-O7-C8 14° | 0.0
2: C2-C3-C4-N5 0°; C3-C4-O7-C8 1° | 10.0

**C#CC/C(=N/CBr)OC**

1: C2-C3-C4-N5 -113°; C4-N5-C6-Br7 77°; C3-C4-O8-C9 15° | 0.0
2: C2-C3-C4-N5 -110°; C4-N5-C6-Br7 -79°; C3-C4-O8-C9 8° | 1.8
3: C2-C3-C4-N5 -110°; C4-N5-C6-Br7 177°; C3-C4-O8-C9 11° | 6.9